Enthalpies of isomers of C10H10N2, calculated (gas phase, 298.15 K, machine-learned potential, ±0.9 kJ/mol)

isomer: relative enthalpy (kJ/mol)
- N#CC/C=C\c1cccc(N)c1: 6
- N#CC/C=C/c1cccc(N)c1: 0